One bond to hydrogen stretched or pressed: calculated positions (Å) and forces (eV/Å, ±0.009); atoms in the order of the SMILES, hydrogens last

molecule	bond	relaxed length (Å)	length (Å)	force on H, away from its neighbour (eV/Å)	energy above the relaxed shape (eV)
CC(C)(C)N(CN)C(=O)O	O10–H24	0.963	1.060	-3.544	0.192

CC(C)(C)N(CN)C(=O)O

atom	x (Å)	y (Å)	z (Å)	Fx (eV/Å)	Fy (eV/Å)	Fz (eV/Å)
C1	-1.335	0.718	-1.173	-0.012	0.002	0.018
C2	-0.490	-0.405	-0.578	0.022	0.008	-0.040
C3	0.606	-0.763	-1.585	-0.011	0.015	-0.003
C4	-1.411	-1.600	-0.333	-0.015	-0.026	-0.008
N5	0.121	0.035	0.709	0.009	0.023	0.040
C6	0.085	1.435	1.156	0.014	-0.005	-0.055
N7	1.162	2.287	0.711	-0.007	-0.003	0.023
C8	0.944	-0.825	1.358	0.127	-0.133	0.122
O9	1.153	-1.989	1.082	-0.023	-0.008	-0.041
O10	1.570	-0.239	2.419	1.868	-2.400	1.414
H11	-0.753	1.615	-1.386	-0.002	0.002	0.003
H12	-2.174	0.984	-0.531	0.010	-0.001	-0.010
H13	-1.743	0.360	-2.117	0.002	-0.004	-0.002
H14	0.149	-1.081	-2.523	0.010	0.006	0.017
H15	1.232	0.107	-1.788	-0.009	-0.015	0.000
H16	1.229	-1.569	-1.210	-0.003	0.001	-0.005
H17	-1.884	-1.890	-1.271	0.009	0.009	0.016
H18	-2.193	-1.329	0.377	0.001	-0.002	-0.002
H19	-0.857	-2.448	0.058	-0.002	0.008	0.000
H20	0.085	1.432	2.238	-0.002	-0.002	0.037
H21	-0.854	1.862	0.829	-0.001	0.006	0.004
H22	1.216	2.318	-0.298	0.006	-0.005	-0.014
H23	2.047	1.942	1.058	-0.010	-0.001	-0.007
H24	2.147	-1.023	2.839	-1.981	2.527	-1.508